Proton affinities (calculated, gas phase, 298.15 K, from a machine-learned potential, ±1.9 kJ/mol):

**Cc1cnnc(S)n1**

ion formed         atom  proton affinity (kJ/mol)
Cc1cn[nH+]c(S)n1   N     902
Cc1c[nH+]nc(S)n1   N     884
Cc1cnnc(S)[nH+]1   N     855
Cc1cnnc([SH2+])n1  S     749

**NCCC(=O)NCCl**

ion formed         atom  proton affinity (kJ/mol)
[NH3+]CCC(=O)NCCl  N     943